## Enthalpies of isomers of C10H14O (calculated, isolated molecules, 298.15 K, ±0.5 kcal/mol)

isomer                         relative enthalpy (kcal/mol)
C=CC/C=C\OC(C=C)C=C            66.1
C=CC1(OC#CC)CCCC1              65.2
CC(=O)CCC=C=CC1CC1             54.4
C=CCCC(=O)/C=C/C(=C)C          33.5
O=C[C@@H]1CCC=C[C@H]1C1CC1     32.8
CC[C@H]1C=C[C@@H](C(C)=O)C=C1  17.6
C=C(C)c1ccc(C(C)C)o1           14.9
CCCc1cccc(CO)c1                0.0